**Electron affinities of radicals (computed, isolated molecules, 298.15 K, from a machine-learned potential, ±1.9 kJ/mol)**

radical: anion, electron affinity (kJ/mol)
- N#C[CH]C1COOC1: N#C[CH-]C1COOC1, 181.7